Computed conformers of CNC(=O)CCC(=O)O (gas phase, atoms numbered as in the SMILES, hydrogens last, from a machine-learned potential, ±0.1 kcal/mol)

conformer	shape	relative energy (kcal/mol)
1	C1-N2-C3-O4 -5°; N2-C3-C5-C6 -90°; C3-C5-C6-C7 78°; C5-C6-C7-O8 5°; C6-C7-O9-H18 -179°; hydrogen bond N2-H···O8 2.19 Å	0.00
2	C1-N2-C3-O4 -8°; N2-C3-C5-C6 -137°; C3-C5-C6-C7 68°; C5-C6-C7-O8 3°; C6-C7-O9-H18 180°	0.06
3	C1-N2-C3-O4 -2°; N2-C3-C5-C6 152°; C3-C5-C6-C7 84°; C5-C6-C7-O8 120°; C6-C7-O9-H18 2°; hydrogen bond O9-H···O4 1.71 Å	0.57
4	C1-N2-C3-O4 -1°; N2-C3-C5-C6 153°; C3-C5-C6-C7 84°; C5-C6-C7-O8 119°; C6-C7-O9-H18 2°; hydrogen bond O9-H···O4 1.71 Å	0.61